Relaxed molecules, calculated positions (Å). Atoms in the order of the SMILES, hydrogens last

23
C8H13NO
C 1.166 -0.163 -4.543
O 0.951 -0.155 -3.140
C 0.643 -1.365 -2.621
C 0.259 -1.524 -1.346
C 0.104 -0.425 -0.414
N -0.256 -0.629 0.796
C -0.390 0.528 1.638
C 0.346 0.491 2.995
C -0.886 1.176 3.627
C -1.710 0.665 2.426
H 1.464 0.844 -4.817
H 0.251 -0.428 -5.072
H 1.959 -0.863 -4.809
H 0.740 -2.208 -3.295
H 0.053 -2.521 -0.990
H 0.302 0.583 -0.790
H -0.163 1.460 1.104
H 1.313 0.983 3.060
H 0.435 -0.543 3.326
H -1.188 0.858 4.622
H -0.790 2.261 3.615
H -2.486 1.304 2.010
H -2.116 -0.327 2.620

SMILES: CO/C=C\C=N\C1CCC1

---

17
C4H9ClN2O
N -1.892 1.014 0.445
C -0.531 1.079 0.961
C -0.006 -0.338 1.139
Cl 1.689 -0.248 1.744
C -0.071 -1.184 -0.129
C 0.483 -0.462 -1.341
N 1.804 -0.650 -1.590
O -0.226 0.235 -2.047
H -2.387 1.869 0.654
H -1.862 0.919 -0.563
H -0.533 1.565 1.935
H 0.159 1.633 0.317
H -0.566 -0.842 1.922
H -1.121 -1.384 -0.333
H 0.441 -2.130 0.041
H 2.394 -1.010 -0.862
H 2.221 -0.064 -2.293

SMILES: NC[C@H](Cl)CC(N)=O